## Calculated geometry and vibrations (isolated molecules, Å, at the energy minimum)

### C#CC[C@H]1CC[C@H](c2ccc(OC)cc2)C1, C15H18O

Harmonic vibrations (cm^-1): 22, 36, 46, 88, 100, 110, 159, 185, 219, 259, 271, 299, 327, 342, 365, 416, 423, 478, 498, 545, 574, 587, 629, 639, 650, 651, 736, 769, 798, 823, 839, 844, 866, 907, 914, 942, 948, 957, 974, 984, 1020, 1031, 1066, 1085, 1109, 1124, 1126, 1156, 1183, 1190, 1198, 1213, 1227, 1250, 1267, 1286, 1289, 1308, 1311, 1334, 1334, 1344, 1350, 1355, 1388, 1397, 1458, 1480, 1481, 1491, 1495, 1506, 1509, 1518, 1556, 1628, 1664, 2172, 3019, 3027, 3035, 3038, 3041, 3047, 3057, 3080, 3086, 3096, 3098, 3104, 3156, 3169, 3172, 3204, 3216, 3462
Zero-point energy: 767 kJ/mol
Entropy at 298.15 K (vibrations below 60 cm^-1 counted as 60): 516.1 J/(mol K)
Rotational constants (GHz): 1.459, 0.219, 0.206

34
C#CC[C@H]1CC[C@H](c2ccc(OC)cc2)C1 C15H18O
C 1.41 -3.65 -2.60
C 2.06 -3.40 -1.62
C 2.83 -3.06 -0.42
C 2.53 -1.65 0.10
C 2.94 -0.54 -0.89
C 1.87 0.53 -0.73
C 0.59 -0.30 -0.57
C -0.63 0.48 -0.14
C -0.68 1.14 1.09
C -1.79 1.88 1.48
C -2.89 1.97 0.63
O -4.02 2.67 0.91
C -4.08 3.31 2.16
C -2.86 1.33 -0.61
C -1.74 0.59 -0.98
C 1.03 -1.41 0.39
H 0.84 -3.88 -3.47
H 3.90 -3.15 -0.65
H 2.61 -3.80 0.35
H 3.10 -1.53 1.02
H 3.95 -0.18 -0.71
H 2.90 -0.94 -1.91
H 2.04 1.12 0.17
H 1.82 1.22 -1.57
H 0.37 -0.75 -1.54
H 0.16 1.08 1.77
H -1.79 2.37 2.44
H -5.05 3.80 2.20
H -3.29 4.06 2.26
H -4.01 2.59 2.98
H -3.71 1.41 -1.26
H -1.73 0.10 -1.94
H 0.89 -1.08 1.42
H 0.43 -2.32 0.25

### CS[C@]1(/C=N/O)CCC[C@](N)(O)[C@@H]1C(F)(F)F, C9H15F3N2O2S

Harmonic vibrations (cm^-1): 26, 53, 76, 102, 113, 164, 172, 195, 219, 232, 242, 250, 275, 284, 309, 322, 337, 341, 364, 396, 411, 414, 434, 472, 517, 524, 536, 545, 564, 595, 649, 713, 724, 745, 820, 838, 878, 893, 908, 952, 960, 973, 982, 984, 990, 1025, 1031, 1092, 1101, 1128, 1142, 1169, 1181, 1202, 1221, 1262, 1282, 1286, 1302, 1308, 1351, 1356, 1363, 1380, 1391, 1399, 1424, 1438, 1478, 1482, 1488, 1500, 1508, 1680, 1681, 3040, 3041, 3045, 3048, 3066, 3088, 3097, 3131, 3138, 3147, 3167, 3520, 3615, 3694, 3842
Zero-point energy: 663 kJ/mol
Entropy at 298.15 K (vibrations below 60 cm^-1 counted as 60): 544.4 J/(mol K)
Rotational constants (GHz): 0.540, 0.398, 0.320

32
CS[C@]1(/C=N/O)CCC[C@](N)(O)[C@@H]1C(F)(F)F C9H15F3N2O2S
C 0.34 -0.52 3.07
S 0.02 0.79 1.88
C -0.52 -0.20 0.40
C -1.92 -0.64 0.75
N -2.18 -1.88 0.85
O -3.51 -2.06 1.26
C 0.39 -1.42 0.20
C 1.82 -1.02 -0.10
C 1.86 -0.23 -1.39
C 0.98 1.02 -1.38
N 0.95 1.50 -2.74
O 1.54 2.03 -0.55
C -0.47 0.66 -0.91
C -1.42 1.86 -0.88
F -2.70 1.45 -0.88
F -1.30 2.64 -1.96
F -1.26 2.65 0.18
H -0.50 -1.22 3.10
H 1.26 -1.05 2.86
H 0.42 -0.03 4.03
H -2.67 0.11 0.98
H -3.60 -3.01 1.27
H -0.02 -2.00 -0.63
H 0.33 -2.06 1.07
H 2.24 -0.44 0.72
H 2.44 -1.92 -0.20
H 1.52 -0.86 -2.22
H 2.87 0.11 -1.62
H 1.90 1.51 -3.08
H 0.60 2.44 -2.78
H 1.48 1.76 0.37
H -0.88 0.01 -1.69

### C=CCCC(=C=O)C(C)=O, C8H10O2

Harmonic vibrations (cm^-1): 25, 30, 59, 87, 100, 138, 156, 241, 306, 379, 428, 441, 519, 551, 612, 645, 662, 690, 832, 920, 940, 966, 976, 1019, 1032, 1047, 1065, 1151, 1230, 1247, 1312, 1322, 1342, 1367, 1397, 1407, 1457, 1473, 1476, 1490, 1496, 1693, 1725, 2172, 3039, 3043, 3053, 3096, 3111, 3114, 3134, 3144, 3166, 3235
Zero-point energy: 423 kJ/mol
Entropy at 298.15 K (vibrations below 60 cm^-1 counted as 60): 445.1 J/(mol K)
Rotational constants (GHz): 1.591, 1.040, 0.817

20
C=CCCC(=C=O)C(C)=O C8H10O2
C 1.67 2.07 -0.12
C 1.90 1.03 0.68
C 1.80 -0.40 0.27
C 0.61 -1.11 0.92
C -0.71 -0.58 0.42
C -1.37 0.35 1.10
O -1.96 1.16 1.69
C -1.24 -1.02 -0.88
C -2.54 -0.43 -1.36
O -0.62 -1.84 -1.53
H 1.43 1.92 -1.17
H 1.73 3.09 0.24
H 2.14 1.22 1.73
H 2.71 -0.93 0.55
H 1.71 -0.47 -0.82
H 0.64 -2.17 0.68
H 0.67 -1.02 2.01
H -3.34 -0.68 -0.66
H -2.47 0.65 -1.42
H -2.77 -0.84 -2.34

### CP(C)c1ccc(C(=O)O)[nH]1, C7H10NO2P

Harmonic vibrations (cm^-1): 19, 72, 110, 118, 168, 185, 204, 210, 250, 303, 311, 411, 484, 532, 555, 613, 640, 680, 693, 702, 727, 780, 808, 832, 890, 894, 918, 957, 974, 992, 1063, 1128, 1172, 1256, 1285, 1318, 1333, 1394, 1400, 1465, 1467, 1474, 1477, 1480, 1485, 1588, 1780, 3032, 3034, 3120, 3121, 3134, 3134, 3243, 3266, 3637, 3780
Zero-point energy: 431 kJ/mol
Entropy at 298.15 K (vibrations below 60 cm^-1 counted as 60): 447.9 J/(mol K)
Rotational constants (GHz): 2.483, 0.461, 0.432

21
CP(C)c1ccc(C(=O)O)[nH]1 C7H10NO2P
C -1.55 -0.40 2.50
P -0.22 -1.29 1.60
C 1.22 -0.76 2.60
C -0.03 -0.20 0.17
C 0.15 1.18 0.04
C 0.24 1.48 -1.33
C 0.11 0.29 -2.02
C 0.11 -0.05 -3.43
O -0.02 -1.17 -3.86
O 0.28 1.02 -4.23
N -0.06 -0.71 -1.10
H -1.68 -0.87 3.48
H -1.32 0.65 2.64
H -2.49 -0.49 1.95
H 1.17 -1.24 3.57
H 1.25 0.32 2.73
H 2.14 -1.08 2.10
H 0.21 1.88 0.86
H 0.38 2.45 -1.79
H 0.27 0.68 -5.13
H -0.17 -1.68 -1.34

### C#C[C@H]1COC[C@H]([C@@H](C(C)=O)c2ccc(Br)cc2)C1, C16H17BrO2

Harmonic vibrations (cm^-1): 28, 32, 42, 50, 66, 105, 113, 118, 131, 141, 185, 207, 243, 260, 289, 320, 337, 341, 368, 385, 413, 433, 461, 500, 539, 564, 580, 626, 643, 647, 652, 685, 730, 744, 803, 824, 838, 847, 885, 898, 919, 962, 965, 968, 972, 989, 1009, 1031, 1045, 1090, 1097, 1114, 1129, 1147, 1150, 1158, 1185, 1201, 1209, 1235, 1246, 1264, 1286, 1303, 1316, 1340, 1344, 1350, 1364, 1376, 1386, 1396, 1407, 1425, 1436, 1472, 1485, 1488, 1496, 1508, 1524, 1617, 1638, 1773, 2172, 2944, 2977, 3010, 3023, 3040, 3045, 3072, 3096, 3110, 3119, 3122, 3163, 3175, 3185, 3211, 3212, 3464
Zero-point energy: 766 kJ/mol
Entropy at 298.15 K (vibrations below 60 cm^-1 counted as 60): 589.2 J/(mol K)
Rotational constants (GHz): 0.483, 0.144, 0.123

36
C#C[C@H]1COC[C@H]([C@@H](C(C)=O)c2ccc(Br)cc2)C1 C16H17BrO2
C -2.36 -2.48 -2.46
C -2.60 -1.74 -1.54
C -2.87 -0.83 -0.43
C -3.24 -1.60 0.84
O -2.16 -2.35 1.34
C -1.06 -1.52 1.68
C -0.52 -0.75 0.48
C 0.65 0.14 0.89
C 1.84 -0.66 1.40
C 2.77 0.05 2.35
O 2.05 -1.80 1.02
C 1.15 1.00 -0.25
C 1.69 0.41 -1.39
C 2.13 1.18 -2.45
C 2.02 2.57 -2.38
Br 2.62 3.63 -3.82
C 1.49 3.18 -1.25
C 1.05 2.39 -0.20
C -1.66 0.07 -0.13
H -2.15 -3.14 -3.26
H -3.72 -0.20 -0.70
H -3.58 -0.88 1.60
H -4.04 -2.31 0.65
H -0.30 -2.18 2.09
H -1.37 -0.81 2.46
H -0.17 -1.48 -0.25
H 0.33 0.81 1.70
H 2.26 0.18 3.31
H 3.67 -0.53 2.50
H 3.01 1.04 1.97
H 1.78 -0.67 -1.44
H 2.56 0.72 -3.33
H 1.41 4.26 -1.21
H 0.63 2.87 0.68
H -1.97 0.84 0.58
H -1.33 0.57 -1.04

### C#C[C@H]1COC[C@@H]([C@H](C(C)=O)c2ccc(Br)cc2)C1, C16H17BrO2

Harmonic vibrations (cm^-1): 26, 33, 45, 55, 76, 93, 123, 124, 132, 138, 161, 210, 243, 252, 287, 319, 338, 346, 373, 402, 414, 433, 476, 497, 517, 522, 554, 579, 634, 648, 653, 661, 685, 732, 821, 836, 848, 872, 886, 907, 948, 962, 966, 975, 989, 993, 1019, 1032, 1046, 1098, 1108, 1120, 1136, 1146, 1151, 1165, 1187, 1201, 1205, 1222, 1246, 1268, 1302, 1310, 1317, 1326, 1334, 1346, 1360, 1374, 1380, 1396, 1411, 1422, 1436, 1472, 1485, 1491, 1498, 1510, 1524, 1617, 1638, 1771, 2171, 2951, 2987, 3012, 3024, 3040, 3044, 3058, 3093, 3111, 3120, 3124, 3164, 3176, 3182, 3211, 3212, 3462
Zero-point energy: 766 kJ/mol
Entropy at 298.15 K (vibrations below 60 cm^-1 counted as 60): 590.6 J/(mol K)
Rotational constants (GHz): 0.422, 0.146, 0.116

36
C#C[C@H]1COC[C@@H]([C@H](C(C)=O)c2ccc(Br)cc2)C1 C16H17BrO2
C -1.23 1.55 -4.57
C -1.32 0.76 -3.66
C -1.39 -0.21 -2.57
C -1.06 -1.62 -3.08
O -1.13 -2.56 -2.04
C -0.19 -2.30 -1.02
C -0.44 -0.94 -0.36
C 0.61 -0.67 0.72
C 0.54 -1.68 1.86
C 1.81 -1.89 2.65
O -0.49 -2.25 2.14
C 0.47 0.70 1.33
C -0.66 1.02 2.09
C -0.82 2.29 2.64
C 0.17 3.24 2.43
Br -0.04 4.97 3.16
C 1.30 2.95 1.68
C 1.44 1.68 1.14
C -0.43 0.15 -1.43
H -1.17 2.24 -5.36
H -2.41 -0.24 -2.17
H -1.77 -1.93 -3.84
H -0.05 -1.61 -3.53
H 0.83 -2.31 -1.45
H -0.29 -3.10 -0.30
H -1.42 -0.98 0.11
H 1.61 -0.74 0.27
H 1.60 -2.46 3.55
H 2.26 -0.93 2.90
H 2.52 -2.43 2.02
H -1.42 0.27 2.26
H -1.69 2.53 3.22
H 2.06 3.71 1.53
H 2.32 1.45 0.56
H -0.69 1.12 -1.01
H 0.58 0.24 -1.85